Conformers of CC(=O)[C@@H]1CN[C@@H](CN)CCC[C@H]1S(=O)(=O)N/C=N/O, computed (isolated molecules, atoms numbered as in the SMILES, hydrogens last, ±0.1 kcal/mol)

conformer: shape, ΔE (kcal/mol)
1: C1-C2-C4-C5 -26°; N6-C7-C8-N9 -57°; C7-C8-N9-H31 -81°; C12-C13-S14-O15 166°; C13-S14-N17-C18 -101°; hydrogen bond N6-H···N9 2.20 Å; hydrogen bond N17-H···N6 1.93 Å, 0.00
2: C1-C2-C4-C5 -87°; N6-C7-C8-N9 -58°; C7-C8-N9-H31 170°; C12-C13-S14-O15 62°; C13-S14-N17-C18 89°, 1.17
3: C1-C2-C4-C5 -98°; N6-C7-C8-N9 -58°; C7-C8-N9-H31 59°; C12-C13-S14-O15 42°; C13-S14-N17-C18 87°, 1.56
4: C1-C2-C4-C5 -97°; N6-C7-C8-N9 66°; C7-C8-N9-H31 79°; C12-C13-S14-O15 175°; C13-S14-N17-C18 86°, 2.57
5: C1-C2-C4-C5 -100°; N6-C7-C8-N9 60°; C7-C8-N9-H31 71°; C12-C13-S14-O15 178°; C13-S14-N17-C18 87°, 3.29